Tree of single atoms of C and N, C6N6, computed:

Start (Å):
N 0.01 -0.01 -0.05
C 0.07 1.24 -0.05
N -0.05 2.50 0.07
C -0.03 3.84 -0.02
N 0.15 5.00 -0.00
C 0.05 6.30 -0.08
N -2.70 2.69 0.09
C -1.35 2.31 0.04
N 1.37 2.23 -0.03
C 2.66 2.65 0.01
N -1.83 4.93 0.07
C 1.90 4.90 0.01

Relaxed: C6N6
Energy released: 2791 kJ/mol, ±2%

Relaxed positions (Å):
N -0.89 0.90 1.35
C -1.29 1.81 0.77
N -1.71 2.91 0.10
C -0.90 4.06 0.06
N 0.25 4.13 0.84
C 1.40 3.85 0.34
N -3.90 2.95 -1.12
C -2.90 2.92 -0.55
N 4.89 3.02 -0.77
C 3.81 3.29 -0.41
N -1.04 5.14 -0.54
C 2.55 3.60 0.00

Heated to 2200 K, 1.5 ps at each temperature: C3N4 and C3N2